Calculated tautomers (isolated molecules, 298.15 K, ±0.03 eV):

tautomer A	tautomer B	ΔH (A to B) (eV)	ΔG (A to B) (eV)
C#Cc1nc(C(C)=O)co1	C#Cc1nc(C(=C)O)co1	0.468	0.499
O=C(O)CC(=O)Oc1ccc(Cl)cc1	O=C(C=C(O)O)Oc1ccc(Cl)cc1	0.309	0.358
O=C(O)CC(=O)Oc1ccc(Cl)cc1	O=C(O)C=C(O)Oc1ccc(Cl)cc1	0.346	0.396